Computed bonds broken and formed (gas phase, 298.15 K, bond dissociation enthalpies in kcal/mol, machine-learned potential, ±0.5 kcal/mol)

O=C(O)CC(=O)OCCO + ClCl (chlorine) → O=C(O)CC(=O)OCC(O)Cl + Cl (hydrogen chloride); broken C-H in O=C(O)CC(=O)OCCO 93.5, Cl-Cl in ClCl (chlorine) 57.8; formed C-Cl in O=C(O)CC(=O)OCC(O)Cl 79.7, H-Cl in Cl (hydrogen chloride) 103.0; ΔH 151.3 - 182.7 = -31.4 kcal/mol

O=CC(CO)CO + S (hydrogen sulfide) → OCS + O=CCCO; broken C-C in O=CC(CO)CO 80.3, S-H in S (hydrogen sulfide) 90.9; formed C-S in OCS 72.8, C-H in O=CCCO 92.7; ΔH 171.2 - 165.5 = 5.7 kcal/mol

O=C(O)C(CCBr)CC(F)(F)F + OO (hydrogen peroxide) → O=C(O)O + OC(CCBr)CC(F)(F)F; broken C-C in O=C(O)C(CCBr)CC(F)(F)F 90.4, O-O in OO (hydrogen peroxide) 50.1; formed C-O in O=C(O)O 111.2, C-O in OC(CCBr)CC(F)(F)F 96.5; ΔH 140.5 - 207.7 = -67.2 kcal/mol